Reaction enthalpies from bond strengths (calculated, isolated molecules, 298.15 K, bond dissociation enthalpies in kcal/mol, ±0.5 kcal/mol):

CC(C)(C)CCCO + ClCl (chlorine) -> OCCCl + CC(C)(C)CCl; broken C-C in CC(C)(C)CCCO 88.9, Cl-Cl in ClCl (chlorine) 57.8; formed C-Cl in OCCCl 86.0, C-Cl in CC(C)(C)CCl 86.1; ΔH 146.7 - 172.1 = -25.4 kcal/mol